**Calculated conformers (isolated molecules, atoms numbered as in the SMILES, hydrogens last, machine-learned potential, ±0.4 kJ/mol)**

CS[C@@H]1C[C@@H](C)C[C@]2(C(C)(C)C)[C@H]1[C@H]2C(F)F

conformer: shape | energy above the lowest (kJ/mol)
1: C1-S2-C3-C4 -73°; C7-C8-C9-C10 -62°; C13-C14-C15-F16 145° | 0.0
2: C1-S2-C3-C4 -165°; C7-C8-C9-C10 58°; C13-C14-C15-F16 145° | 1.3
3: C1-S2-C3-C4 -164°; C7-C8-C9-C10 -57°; C13-C14-C15-F16 -127° | 9.7
4: C1-S2-C3-C4 -75°; C7-C8-C9-C10 62°; C13-C14-C15-F16 -125° | 10.0
5: C1-S2-C3-C4 -176°; C7-C8-C9-C10 68°; C13-C14-C15-F16 148° | 12.8

CS[C@@H]1C[C@H](C)C[C@@]2(C(C)(C)C)[C@H]1[C@@H]2C(F)F

1: C1-S2-C3-C4 176°; C7-C8-C9-C10 40°; C13-C14-C15-F16 -153° | 0.0
2: C1-S2-C3-C4 76°; C7-C8-C9-C10 -77°; C13-C14-C15-F16 92° | 3.8
3: C1-S2-C3-C4 179°; C7-C8-C9-C10 135°; C13-C14-C15-F16 -178° | 9.5
4: C1-S2-C3-C4 -177°; C7-C8-C9-C10 162°; C13-C14-C15-F16 122° | 10.3

CS[C@@H]1C[C@@H](C)CN([Si](C)(C)CNCBr)C1

1: C1-S2-C3-C4 -169°; C7-N8-Si9-C10 59°; N8-Si9-C12-N13 -50°; Si9-C12-N13-C14 170°; C12-N13-C14-Br15 -65°; S2 on C3 equatorial; C6 on C5 axial; Si9 on N8 equatorial | 0.0
2: C1-S2-C3-C4 -81°; C7-N8-Si9-C10 -84°; N8-Si9-C12-N13 -74°; Si9-C12-N13-C14 68°; C12-N13-C14-Br15 65°; S2 on C3 equatorial; C6 on C5 axial; Si9 on N8 equatorial | 1.4
3: C1-S2-C3-C4 -165°; C7-N8-Si9-C10 36°; N8-Si9-C12-N13 -163°; Si9-C12-N13-C14 -172°; C12-N13-C14-Br15 -62°; S2 on C3 equatorial; C6 on C5 axial; Si9 on N8 equatorial | 7.0
4: C1-S2-C3-C4 -67°; C7-N8-Si9-C10 47°; N8-Si9-C12-N13 81°; Si9-C12-N13-C14 -179°; C12-N13-C14-Br15 -63°; S2 on C3 equatorial; C6 on C5 axial; Si9 on N8 equatorial | 8.3
5: C1-S2-C3-C4 -67°; C7-N8-Si9-C10 157°; N8-Si9-C12-N13 -172°; Si9-C12-N13-C14 -177°; C12-N13-C14-Br15 -63°; S2 on C3 equatorial; C6 on C5 axial; Si9 on N8 equatorial | 9.0

CS[C@@H]1C[C@H](C)CN([Si](C)(C)CNCBr)C1

1: C1-S2-C3-C4 -69°; C7-N8-Si9-C10 168°; N8-Si9-C12-N13 36°; Si9-C12-N13-C14 156°; C12-N13-C14-Br15 -65°; S2 on C3 equatorial; C6 on C5 equatorial; Si9 on N8 equatorial | 0.0
2: C1-S2-C3-C4 54°; C7-N8-Si9-C10 35°; N8-Si9-C12-N13 -37°; Si9-C12-N13-C14 -158°; C12-N13-C14-Br15 65°; S2 on C3 equatorial; C6 on C5 equatorial; Si9 on N8 equatorial | 1.3
3: C1-S2-C3-C4 -66°; C7-N8-Si9-C10 49°; N8-Si9-C12-N13 82°; Si9-C12-N13-C14 -179°; C12-N13-C14-Br15 -63°; S2 on C3 equatorial; C6 on C5 equatorial; Si9 on N8 equatorial | 2.5
4: C1-S2-C3-C4 -67°; C7-N8-Si9-C10 164°; N8-Si9-C12-N13 -174°; Si9-C12-N13-C14 -177°; C12-N13-C14-Br15 -63°; S2 on C3 equatorial; C6 on C5 equatorial; Si9 on N8 equatorial | 3.1
5: C1-S2-C3-C4 -68°; C7-N8-Si9-C10 -55°; N8-Si9-C12-N13 -57°; Si9-C12-N13-C14 -67°; C12-N13-C14-Br15 -61°; S2 on C3 equatorial; C6 on C5 equatorial; Si9 on N8 axial | 5.5

CS[C@@H]1C[C@@H](CCC2CC2)C[C@@H]1C

1: C1-S2-C3-C4 -176°; C4-C5-C6-C7 -179°; C5-C6-C7-C8 179°; C6-C7-C8-C9 155° | 0.0
2: C1-S2-C3-C4 -176°; C4-C5-C6-C7 -179°; C5-C6-C7-C8 179°; C6-C7-C8-C9 -154° | 0.3
3: C1-S2-C3-C4 -175°; C4-C5-C6-C7 -67°; C5-C6-C7-C8 -179°; C6-C7-C8-C9 84° | 0.4
4: C1-S2-C3-C4 -70°; C4-C5-C6-C7 -172°; C5-C6-C7-C8 -179°; C6-C7-C8-C9 154° | 0.6
5: C1-S2-C3-C4 -176°; C4-C5-C6-C7 -178°; C5-C6-C7-C8 65°; C6-C7-C8-C9 -163° | 1.2

CS[C@@H]1C[C@@H](CCC2CC2)C[C@H]1C

1: C1-S2-C3-C4 -73°; C4-C5-C6-C7 -60°; C5-C6-C7-C8 -61°; C6-C7-C8-C9 -80° | 0.0
2: C1-S2-C3-C4 -66°; C4-C5-C6-C7 -178°; C5-C6-C7-C8 178°; C6-C7-C8-C9 84° | 0.7
3: C1-S2-C3-C4 57°; C4-C5-C6-C7 -64°; C5-C6-C7-C8 -63°; C6-C7-C8-C9 95° | 1.0
4: C1-S2-C3-C4 -68°; C4-C5-C6-C7 -64°; C5-C6-C7-C8 -64°; C6-C7-C8-C9 163° | 1.1
5: C1-S2-C3-C4 58°; C4-C5-C6-C7 -177°; C5-C6-C7-C8 178°; C6-C7-C8-C9 154° | 1.7